Relaxed molecules, calculated positions (Å). Atoms in no particular order

atom x y z
C1 -0.923 -0.538 0.238
H2 -2.755 0.983 2.394
H3 0.571 -1.767 -0.597
O4 0.799 2.370 0.103
C5 -1.794 -0.306 1.039
C6 -2.852 -0.028 2.004
C7 2.425 -0.006 -1.390
N8 0.753 1.610 -0.825
H9 4.154 -0.356 -2.814
H10 -0.186 -0.661 -1.734
H11 -3.831 -0.121 1.539
C12 3.340 -0.190 -2.152
C13 0.167 -0.761 -0.707
C14 1.309 0.240 -0.490
H15 -2.805 -0.723 2.840
H16 1.629 0.255 0.552

Bonds of each atom but hydrogen, with their lengths:
C1: C5 1.206, C13 1.460
O4: N8 1.200
C5: C1 1.206, C6 1.459
C6: H2 1.088, C5 1.459, H11 1.088, H15 1.088
C7: C12 1.205, C14 1.455
N8: O4 1.200, C14 1.516
C12: C7 1.205, H9 1.062
C13: C1 1.460, H3 1.090, H10 1.091, C14 1.534
C14: C7 1.455, N8 1.516, C13 1.534, H16 1.090

Double bond: O4=N8
Triple bonds: C1#C5, C7#C12

SMILES: C#C[C@H](CC#CC)N=O

Atoms in the order of the SMILES: C12, C7, C14, C13, C1, C5, C6, N8, O4


atom x y z
H1 0.272 -0.874 1.940
C2 1.184 0.289 0.381
O3 -1.046 0.168 -0.419
H4 0.399 -1.241 -0.883
F5 -3.153 0.105 -0.863
C6 0.605 0.150 1.765
N7 2.349 0.707 0.117
H8 -0.244 0.820 1.891
C9 0.313 -0.161 -0.756
C10 -1.965 -0.279 -1.285
F11 -1.964 -1.614 -1.384
H12 2.846 0.919 0.981
F13 -1.776 0.197 -2.518
H14 0.616 0.344 -1.670
F15 1.562 0.468 2.703

Bonds of each atom but hydrogen, with their lengths:
C2: C6 1.507, N7 1.266, C9 1.501
O3: C9 1.438, C10 1.340
F5: C10 1.318
C6: H1 1.091, C2 1.507, H8 1.089, F15 1.377
N7: C2 1.266, H12 1.019
C9: C2 1.501, O3 1.438, H4 1.091, H14 1.087
C10: O3 1.340, F5 1.318, F11 1.339, F13 1.335
F11: C10 1.339
F13: C10 1.335
F15: C6 1.377

Double bond: C2=N7

SMILES: N=C(CF)COC(F)(F)F

Atoms in the order of the SMILES: N7, C2, C6, F15, C9, O3, C10, F11, F5, F13


atom x y z
H1 0.673 1.546 -1.700
C2 -0.540 -0.248 1.086
C3 0.916 -0.380 0.732
O4 1.616 0.825 2.903
F5 -3.579 1.399 -2.995
O6 3.392 0.033 1.354
F7 -2.928 -0.595 -3.433
H8 2.452 -2.485 2.112
H9 0.370 1.726 0.905
C10 -1.246 0.743 -1.716
H11 -2.091 0.290 -1.219
C12 -0.111 1.076 -1.119
O13 -1.396 0.979 -3.073
H14 1.215 -1.075 -0.040
H15 -1.218 -0.913 0.571
C16 2.147 -1.714 2.814
H17 1.163 -1.915 3.227
S18 2.120 -0.157 1.985
H19 -0.773 -0.037 2.119
H20 2.882 -1.617 3.611
F21 -2.593 0.980 -4.865
C22 -2.611 0.694 -3.581
C23 0.136 0.846 0.321

Bonds of each atom but hydrogen, with their lengths:
C2: C3 1.504, H15 1.080, H19 1.080, C23 1.496
C3: C2 1.504, H14 1.081, S18 1.752, C23 1.510
O4: S18 1.436
F5: C22 1.333
O6: S18 1.433
F7: C22 1.336
C10: H11 1.080, C12 1.325, O13 1.386
C12: H1 1.083, C10 1.325, C23 1.479
O13: C10 1.386, C22 1.347
C16: H8 1.086, H17 1.086, S18 1.764, H20 1.089
S18: C3 1.752, O4 1.436, O6 1.433, C16 1.764
F21: C22 1.316
C22: F5 1.333, F7 1.336, O13 1.347, F21 1.316
C23: C2 1.496, C3 1.510, H9 1.082, C12 1.479

Double bonds: O4=S18, O6=S18, C10=C12

SMILES: CS(=O)(=O)[C@H]1C[C@@H]1/C=C/OC(F)(F)F

Atoms in the order of the SMILES: C16, S18, O4, O6, C3, C2, C23, C12, C10, O13, C22, F21, F5, F7